## Reaction enthalpies from bond strengths, computed (isolated molecules, 298.15 K, bond dissociation enthalpies in kcal/mol, from a machine-learned potential, ±0.5 kcal/mol)

NN1CCCO1 + hydrogen sulfide (S) → SN1CCCO1 + ammonia (N)
Broken: N-N in NN1CCCO1 53.9, S-H in hydrogen sulfide (S) 90.9
Formed: N-S in SN1CCCO1 45.0, N-H in ammonia (N) 107.2
ΔH = 144.8 - 152.2 = -7.4 kcal/mol

O=CN1CCCO1 + chloromethane (CCl) → acetaldehyde (CC=O) + ClN1CCCO1
Broken: C-N in O=CN1CCCO1 72.8, C-Cl in chloromethane (CCl) 83.6
Formed: C-C in acetaldehyde (CC=O) 84.4, N-Cl in ClN1CCCO1 46.1
ΔH = 156.4 - 130.5 = 25.9 kcal/mol